**Isomers (computed, gas phase, 298.15 K)**

C8H15N4O2P (±0.7 kcal/mol):

| isomer | enthalpy above the lowest of these (kcal/mol) |
| --- | --- |
| COC(=O)CCCc1nnn(P(C)C)n1 | 0.0 |
| CCOC[P@@](C)[C@@H]1Nc2n[nH]c(N)c2O1 | 42.9 |

C15H22F2N2O3 (±0.3 kcal/mol):

| isomer | enthalpy above the lowest of these (kcal/mol) |
| --- | --- |
| CC(C)(C)[C@@H]1C[C@H](C(F)F)[C@H](C(=O)Nc2cnco2)CCO1 | 0.0 |
| CC(C)(C)[C@@H]1C[C@H](C(F)F)[C@@H](C(=O)Nc2cnco2)CCO1 | 2.6 |
| CC(C)(C)[C@@H]1C[C@@H](C(F)F)[C@H](C(=O)Nc2cnco2)CCO1 | 3.0 |
| CC(C)(C)[C@@H]1C[C@@H](C(F)F)[C@@H](C(=O)Nc2cnco2)CCO1 | 3.8 |